Heats of reaction, computed (isolated molecules, 298.15 K, ±0.6 to 1.2 kcal/mol):

reaction: type; reaction enthalpy (kcal/mol); Gibbs energy of reaction (kcal/mol)
- CC(=O)NC1(C(N)=O)CCC(C(=O)Nc2nc(C(F)F)n[nH]2)C1Cl + hydrogen chloride, Cl = CC(=O)NC1(C(N)=O)CCC(C(=O)Nc2nc(C(F)F)n[nH]2)C1 + chlorine, ClCl: reverse of the chlorination of a saturated carbon; 24.8; 24.7
- CC(=O)NC1(C)CCC(C(=O)Nc2nc(C(F)F)n[nH]2)C1 + formamide, NC=O = CC(=O)NC1(C(N)=O)CCC(C(=O)Nc2nc(C(F)F)n[nH]2)C1 + methane, C: reverse of the exchange of groups with methane; -13.3; -9.2
- acetic acid, CC(=O)O + NC(=O)C1(N)CCC(C(=O)Nc2nc(C(F)F)n[nH]2)C1 = CC(=O)NC1(C(N)=O)CCC(C(=O)Nc2nc(C(F)F)n[nH]2)C1 + water, O: reverse of the hydrolysis of the C(=O)-N bond; -6.1; -3.0
- CC(=O)NC1(C(N)=O)CC(Cl)C(C(=O)Nc2nc(C(F)F)n[nH]2)C1 + hydrogen chloride, Cl = CC(=O)NC1(C(N)=O)CCC(C(=O)Nc2nc(C(F)F)n[nH]2)C1 + chlorine, ClCl: reverse of the chlorination of a saturated carbon; 26.4; 26.3
- NC(=O)C1(NC(=O)CCl)CCCCC1 + hydrogen chloride, Cl = CC(=O)NC1(C(N)=O)CCCCC1 + chlorine, ClCl: reverse of the chlorination of a saturated carbon; 26.9; 25.7
- acetic acid, CC(=O)O + NC(=O)C1(N)CCCCC1 = CC(=O)NC1(C(N)=O)CCCCC1 + water, O: reverse of the hydrolysis of the C(=O)-N bond; -4.1; -2.1
- CC(=O)NC1(C(=O)O)CCCCC1 + ammonia, N = CC(=O)NC1(C(N)=O)CCCCC1 + water, O: reverse of the hydrolysis of the C(=O)-N bond; -4.0; -3.6
- CC(=O)NC1(C(N)=O)CCCCC1Cl + hydrogen chloride, Cl = CC(=O)NC1(C(N)=O)CCCCC1 + chlorine, ClCl: reverse of the chlorination of a saturated carbon; 31.5; 30.6
- CC(=O)NC1(C(=O)O)CCCCC1S(C)(=O)=O + ammonia, N = CC(=O)NC1(C(N)=O)CCCCC1S(C)(=O)=O + water, O: reverse of the hydrolysis of the C(=O)-N bond; -1.1; -1.9
- acetic acid, CC(=O)O + CS(=O)(=O)C1CCCCC1(N)C(N)=O = CC(=O)NC1(C(N)=O)CCCCC1S(C)(=O)=O + water, O: reverse of the hydrolysis of the C(=O)-N bond; -0.9; 0.7
- CC(=O)NC1(C(N)=O)CC(Cl)CCC1S(C)(=O)=O + hydrogen chloride, Cl = CC(=O)NC1(C(N)=O)CCCCC1S(C)(=O)=O + chlorine, ClCl: reverse of the chlorination of a saturated carbon; 30.6; 29.3
- CC(=O)NC1(C)CCCCC1S(C)(=O)=O + formamide, NC=O = CC(=O)NC1(C(N)=O)CCCCC1S(C)(=O)=O + methane, C: reverse of the exchange of groups with methane; -8.6; -5.5
- CC1(NC(=O)CCl)CCC1 + hydrogen chloride, Cl = CC(=O)NC1(C)CCC1 + chlorine, ClCl: reverse of the chlorination of a saturated carbon; 27.4; 26.3
- acetic acid, CC(=O)O + CC1(N)CCC1 = CC(=O)NC1(C)CCC1 + water, O: reverse of the hydrolysis of the C(=O)-N bond; -4.4; -3.1
- ethane, CC + CC1(NC=O)CCC1 = CC(=O)NC1(C)CCC1 + methane, C: reverse of the exchange of groups with methane; -8.5; -8.4
- CCCC(C)NC(C)=O = CC(=O)NC1(C)CCC1 + hydrogen, [H][H]: reverse of the opening of the four-membered ring with hydrogen; 32.1; 25.7
- CC(=O)NC1(CCCc2nnc([N+](=O)[O-])s2)Cc2nn[nH]c2C1 + water, O = CC(=O)NC1(CCCc2nncs2)Cc2nn[nH]c2C1 + nitric acid, O[N+](=O)[O-]: reverse of the nitration of the aromatic ring with nitric acid; 16.7; 15.7
- acetic acid, CC(=O)O + NC1(CCCc2nncs2)Cc2nn[nH]c2C1 = CC(=O)NC1(CCCc2nncs2)Cc2nn[nH]c2C1 + water, O: reverse of the hydrolysis of the C(=O)-N bond; -7.7; -5.5
- CC(=O)NC1(CCCc2nncs2)Cc2[nH]nnc2C1Cl + hydrogen chloride, Cl = CC(=O)NC1(CCCc2nncs2)Cc2nn[nH]c2C1 + chlorine, ClCl: reverse of the chlorination of a saturated carbon; 26.0; 25.0
- CC(=O)NC1(CCCc2nnc(Cl)s2)Cc2nn[nH]c2C1 + hydrogen chloride, Cl = CC(=O)NC1(CCCc2nncs2)Cc2nn[nH]c2C1 + chlorine, ClCl: reverse of the chlorination of the aromatic ring; 24.1; 23.5
- CC(=O)NC1(CCc2ccccc2)CCCCC1Cl + hydrogen chloride, Cl = CC(=O)NC1(CCc2ccccc2)CCCCC1 + chlorine, ClCl: reverse of the chlorination of a saturated carbon; 29.3; 29.2
- CC(=O)NC1(CCc2ccc([N+](=O)[O-])cc2)CCCCC1 + water, O = CC(=O)NC1(CCc2ccccc2)CCCCC1 + nitric acid, O[N+](=O)[O-]: reverse of the nitration of the aromatic ring with nitric acid; 30.4; 28.5
- CC(=O)NC1(CCc2cccc(Cl)c2)CCCCC1 + hydrogen chloride, Cl = CC(=O)NC1(CCc2ccccc2)CCCCC1 + chlorine, ClCl: reverse of the chlorination of the aromatic ring; 28.7; 28.3
- acetic acid, CC(=O)O + NC1(CCc2ccccc2)CCCCC1 = CC(=O)NC1(CCc2ccccc2)CCCCC1 + water, O: reverse of the hydrolysis of the C(=O)-N bond; -6.2; -3.5
- O=C(CCl)NC1(Cl)Cc2c(C=NO)n[nH]c2CC1F + hydrogen chloride, Cl = CC(=O)NC1(Cl)Cc2c(C=NO)n[nH]c2CC1F + chlorine, ClCl: reverse of the chlorination of a saturated carbon; 26.0; 25.1
- acetic acid, CC(=O)O + NC1(Cl)Cc2c(C=NO)n[nH]c2CC1F = CC(=O)NC1(Cl)Cc2c(C=NO)n[nH]c2CC1F + water, O: reverse of the hydrolysis of the C(=O)-N bond; 0.8; 2.4
- CC(=O)NC1(O)Cc2c(C=NO)n[nH]c2CC1F + hydrogen chloride, Cl = CC(=O)NC1(Cl)Cc2c(C=NO)n[nH]c2CC1F + water, O: reverse of the exchange of chlorine for hydroxyl; -0.1; -1.1
- CC(=O)NC1(Cl)Cc2c(CNO)n[nH]c2CC1F = CC(=O)NC1(Cl)Cc2c(C=NO)n[nH]c2CC1F + hydrogen, [H][H]: reverse of the hydrogenation of the C=N bond; 10.4; 1.9
- CC(=O)NC1(O)NCCC(C)C1[N+](=O)[O-] + hydrogen chloride, Cl = CC(=O)NC1(Cl)NCCC(C)C1[N+](=O)[O-] + water, O: reverse of the exchange of chlorine for hydroxyl; 0.9; 0.1
- CC(=O)NC1(Cl)NCCC(CCl)C1[N+](=O)[O-] + hydrogen chloride, Cl = CC(=O)NC1(Cl)NCCC(C)C1[N+](=O)[O-] + chlorine, ClCl: reverse of the chlorination of a saturated carbon; 25.1; 25.1
- ethane, CC + CC1CCNC(Cl)(NC=O)C1[N+](=O)[O-] = CC(=O)NC1(Cl)NCCC(C)C1[N+](=O)[O-] + methane, C: reverse of the exchange of groups with methane; -9.9; -9.7
- CC(=O)NC1(Cl)NCCC(C)C1N + 2 water, O = CC(=O)NC1(Cl)NCCC(C)C1[N+](=O)[O-] + 3 hydrogen, [H][H]: reverse of the reduction of the nitro group with hydrogen; 110.0; 107.2
- CC(=O)NC1=CCC(Cl)C1Sc1cccc(C)n1 + water, O = CC(=O)NC1(O)CCC(Cl)C1Sc1cccc(C)n1: reverse of the loss of water; -13.4; -1.2
- CC(=O)NC1(O)CC=CC1Sc1cccc(C)n1 + hydrogen chloride, Cl = CC(=O)NC1(O)CCC(Cl)C1Sc1cccc(C)n1: reverse of the loss of hydrogen chloride; -16.0; -5.4
- CC(=O)NC1(O)CCC(Cl)C1S(=O)c1cccc(C)n1 + water, O = CC(=O)NC1(O)CCC(Cl)C1Sc1cccc(C)n1 + hydrogen peroxide, OO: reverse of the oxidation of the sulfur atom with hydrogen peroxide; 44.6; 43.0
- CC(=O)NC1(O)CCC(Cl)C1Sc1cc([N+](=O)[O-])cc(C)n1 + water, O = CC(=O)NC1(O)CCC(Cl)C1Sc1cccc(C)n1 + nitric acid, O[N+](=O)[O-]: reverse of the nitration of the aromatic ring with nitric acid; 23.9; 21.9